A relaxed molecule, calculated positions (Å). Atoms in the order of the SMILES, hydrogens last

## O=C1OC[C@H](c2ccc([N+](=O)[O-])cc2)[C@H]1CCl

Angles: O1–C2–O3 123°, O1–C2–C15 127°, O3–C2–C15 109°, C2–O3–C4 110°, O3–C4–C5 106°, C4–C5–C6 115°, C4–C5–C15 101°, C6–C5–C15 115°, C5–C6–C7 120°, C5–C6–C14 121°, C7–C6–C14 119°, C6–C7–C8 121°, C7–C8–C9 118°, C8–C9–N10 119°, C8–C9–C13 122°, N10–C9–C13 119°, C9–N10–O11 117°, C9–N10–O12 118°, O11–N10–O12 125°, C9–C13–C14 118°, C6–C14–C13 121°, C2–C15–C5 103°, C2–C15–C16 113°, C5–C15–C16 117°, C15–C16–Cl17 112°

Positions:
O1 -3.961 -1.889 1.009
C2 -2.779 -1.730 0.946
O3 -1.890 -2.523 1.588
C4 -0.552 -2.052 1.372
C5 -0.612 -1.195 0.103
C6 0.470 -0.159 -0.017
C7 1.286 -0.133 -1.147
C8 2.279 0.829 -1.292
C9 2.441 1.764 -0.284
N10 3.485 2.788 -0.426
O11 4.169 2.758 -1.438
O12 3.601 3.604 0.475
C13 1.650 1.770 0.855
C14 0.665 0.802 0.980
C15 -2.032 -0.643 0.189
C16 -2.710 -0.259 -1.107
Cl17 -2.703 -1.599 -2.285
H18 -0.240 -1.473 2.242
H19 0.092 -2.920 1.268
H20 -0.565 -1.861 -0.759
H21 1.141 -0.870 -1.925
H22 2.916 0.862 -2.160
H23 1.811 2.517 1.615
H24 0.042 0.803 1.864
H25 -2.049 0.243 0.834
H26 -2.206 0.580 -1.579
H27 -3.751 -0.014 -0.920